**Geometry (calculated, gas phase, Å, at the energy minimum)**

**C[C@H](OB(O)c1cccc2cccnc12)c1[nH]nc2ncncc12, C16H14BN5O2**

Rotational constants (GHz): 0.559, 0.113, 0.106

38
C[C@H](OB(O)c1cccc2cccnc12)c1[nH]nc2ncncc12
C 0.8351 0.2557 3.4331
C 1.1677 -0.0802 1.9969
O 0.1524 0.5165 1.1787
B 0.4026 0.8037 -0.1294
O 1.5953 0.4710 -0.6954
C -0.7362 1.5185 -0.9423
C -1.9387 1.8189 -0.3359
C -2.9921 2.4508 -1.0311
C -2.8416 2.7852 -2.3509
C -1.6291 2.4997 -3.0231
C -1.4226 2.8213 -4.3828
C -0.2250 2.5181 -4.9722
C 0.7689 1.8914 -4.1939
N 0.6142 1.5765 -2.9273
C -0.5755 1.8672 -2.3169
C 1.2435 -1.5559 1.7522
N 1.7726 -2.0416 0.6146
N 1.7828 -3.3763 0.4844
C 1.2272 -3.7878 1.6317
N 1.0240 -5.0842 1.9686
C 0.4582 -5.2402 3.1386
N 0.0654 -4.2805 4.0352
C 0.2688 -3.0267 3.7058
C 0.8645 -2.6958 2.4713
H 0.8517 1.3348 3.5658
H 1.5569 -0.1954 4.1121
H -0.1623 -0.1041 3.6787
H 2.1295 0.3598 1.7245
H 1.5700 0.7844 -1.6276
H -2.0726 1.5571 0.7048
H -3.9177 2.6678 -0.5174
H -3.6410 3.2688 -2.8970
H -2.2153 3.3030 -4.9405
H -0.0294 2.7460 -6.0092
H 1.7251 1.6423 -4.6365
H 2.0952 -1.4579 -0.1452
H 0.2688 -6.2566 3.4563
H -0.0410 -2.2754 4.4214

**O=Cc1cc(Br)on1, C4H2BrNO2**

Rotational constants (GHz): 5.129, 0.629, 0.560

10
O=Cc1cc(Br)on1
O 1.2385 0.4321 -2.3312
C 1.1573 0.9575 -1.2472
C 0.3343 0.3948 -0.1582
C -0.4653 -0.7770 -0.1607
C -0.9734 -0.7799 1.0927
Br -2.1174 -1.9373 1.9630
O -0.5382 0.2767 1.8027
N 0.2996 1.0248 0.9933
H 1.6883 1.8870 -0.9981
H -0.6237 -1.4788 -0.9564

**c1cc2c([nH]1)[C@H]1NCCCCC[C@H]21, C11H16N2**

Rotational constants (GHz): 1.623, 0.566, 0.446

29
c1cc2c([nH]1)[C@H]1NCCCCC[C@H]21
C -1.9319 2.5337 2.4953
C -1.3516 2.9487 1.3101
C -0.9327 1.7485 0.6708
C -1.2524 0.7047 1.4702
N -1.8509 1.1571 2.6134
C -0.4839 -0.3330 0.6899
N -1.2066 -1.4643 0.1546
C -0.3292 -2.4934 -0.3927
C 0.4836 -2.0175 -1.5973
C 1.8156 -1.2920 -1.2997
C 1.8769 0.1994 -1.6468
C 1.2618 1.1488 -0.6215
C -0.1950 0.8596 -0.3281
H -2.4268 3.1118 3.2558
H -1.2788 3.9732 0.9883
H -2.2372 0.6279 3.3711
H 0.4479 -0.6350 1.1917
H -1.7913 -1.8666 0.8745
H 0.3685 -2.8865 0.3638
H -0.9690 -3.3190 -0.7047
H 0.7115 -2.9059 -2.1878
H -0.1604 -1.3953 -2.2218
H 2.5994 -1.7890 -1.8728
H 2.0894 -1.4311 -0.2502
H 1.3918 0.3547 -2.6149
H 2.9237 0.4791 -1.7819
H 1.8292 1.1079 0.3137
H 1.3514 2.1733 -0.9908
H -0.7533 0.7002 -1.2524

**c1cc2c([nH]1)[C@H]1NCCCCC[C@@H]21, C11H16N2**

Rotational constants (GHz): 1.782, 0.547, 0.445

29
c1cc2c([nH]1)[C@H]1NCCCCC[C@@H]21
C 0.3811 3.8016 1.4336
C -0.8012 3.3370 0.8870
C -0.5007 2.0223 0.4327
C 0.8003 1.7644 0.7024
N 1.3800 2.8540 1.2931
C 0.8907 0.5053 -0.1227
N 1.2684 -0.7149 0.5546
C 1.6880 -1.7661 -0.3606
C 0.5576 -2.1811 -1.2924
C -0.7279 -2.5979 -0.5652
C -1.8519 -1.5624 -0.5883
C -1.6308 -0.2894 0.2278
C -0.6780 0.7337 -0.3680
H 0.5835 4.7264 1.9448
H -1.7229 3.8922 0.8562
H 2.3084 2.9494 1.6573
H 1.4530 0.6424 -1.0581
H 1.9904 -0.5262 1.2342
H 2.5522 -1.4608 -0.9698
H 1.9924 -2.6268 0.2374
H 0.9293 -3.0048 -1.9041
H 0.3397 -1.3668 -1.9884
H -1.1122 -3.5106 -1.0240
H -0.4921 -2.8446 0.4727
H -2.0627 -1.2923 -1.6285
H -2.7571 -2.0448 -0.2121
H -1.2833 -0.5457 1.2305
H -2.5954 0.2112 0.3455
H -0.8988 0.8952 -1.4271

**O=C(CCc1csnn1)c1cnncc1NO, C9H9N5O2S**

Rotational constants (GHz): 0.779, 0.219, 0.196

26
O=C(CCc1csnn1)c1cnncc1NO
O 0.3456 0.5143 -1.1902
C 0.1623 0.5630 0.0192
C 1.3361 0.6064 0.9724
C 2.6710 0.4137 0.2613
C 2.8578 -0.9978 -0.1961
C 2.7926 -1.4887 -1.4732
S 3.0554 -3.1508 -1.4118
N 3.2320 -3.1516 0.2614
N 3.1024 -1.9652 0.7407
C -1.2065 0.5882 0.5723
C -1.4482 0.6339 1.9521
N -2.6396 0.6282 2.5263
N -3.7203 0.5481 1.7347
C -3.5851 0.5064 0.4243
C -2.3423 0.5473 -0.2452
N -2.2752 0.6133 -1.6074
O -3.4012 0.1059 -2.2763
H 1.3106 1.5717 1.4851
H 1.2118 -0.1569 1.7423
H 2.7395 1.0863 -0.5906
H 3.4741 0.6585 0.9553
H 2.5898 -0.9407 -2.3766
H -0.6221 0.6796 2.6479
H -4.5002 0.4323 -0.1417
H -1.4056 0.2953 -2.0150
H -3.7348 0.8595 -2.7713

**COC(=O)CC(C)(C)COCC(=O)c1nnns1, C10H15N3O4S**

Rotational constants (GHz): 0.931, 0.134, 0.127

33
COC(=O)CC(C)(C)COCC(=O)c1nnns1
C 4.4023 -2.2893 0.2868
O 3.1859 -2.2098 1.0379
C 2.5181 -1.0533 0.8948
O 2.9142 -0.1464 0.2042
C 1.2302 -1.0549 1.6725
C -0.0202 -1.1583 0.7758
C -1.2298 -1.3708 1.6833
C 0.1158 -2.3270 -0.1972
C -0.1844 0.1503 0.0136
O -1.3369 0.0517 -0.8169
C -1.6084 1.2330 -1.4948
C -2.3038 2.2603 -0.6214
O -2.5732 2.0957 0.5444
C -2.6744 3.5426 -1.2912
N -2.4038 3.8157 -2.5435
N -2.8593 5.0454 -2.8839
N -3.4519 5.6896 -1.9467
S -3.4990 4.8103 -0.5271
H 4.8230 -3.2609 0.5172
H 5.0816 -1.4944 0.5822
H 4.1948 -2.2020 -0.7767
H 1.1878 -0.1295 2.2491
H 1.2366 -1.8948 2.3646
H -1.3166 -0.5627 2.4111
H -2.1450 -1.3941 1.0957
H -1.1375 -2.3134 2.2237
H 0.9371 -2.1660 -0.8978
H -0.7984 -2.4440 -0.7749
H 0.3079 -3.2533 0.3450
H 0.6933 0.3533 -0.6058
H -0.3079 0.9709 0.7275
H -2.2699 1.0101 -2.3337
H -0.7082 1.6960 -1.9180